## Calculated enthalpies of homolysis of CC(=O)OC1CCC(C=O)CC1 (gas phase, 298.15 K, ±2 kJ/mol)

bond: radicals formed, enthalpy of homolysis (kJ/mol)
C-C: CC(=O)OC1CC[CH]CC1 + [CH]=O, 346
C-H: CC(=O)OC1CC[C](C=O)CC1 + [H], 364
C-H: CC(=O)OC1CCC([C]=O)CC1 + [H], 374
C-O: CC([O])=O + O=CC1CC[CH]CC1, 380
C-C: [CH3] + O=[C]OC1CCC(C=O)CC1, 393
C-H: [CH2]C(=O)OC1CCC(C=O)CC1 + [H], 412
C-H: CC(=O)O[C]1CCC(C=O)CC1 + [H], 417
C-H: CC(=O)OC1C[CH]C(C=O)CC1 + [H], 418
C-H: CC(=O)OC1[CH]CC(C=O)CC1 + [H], 420
C-O: C[C]=O + [O]C1CCC(C=O)CC1, 422